# Tautomers (computed, gas phase, 298.15 K, ±0.2 to 0.7 kcal/mol)

tautomer A                          tautomer B                          ΔH (A to B) (kcal/mol)  ΔG (A to B) (kcal/mol)  B at equilibrium (%)
C=CC(Cc1ccccc1)NC=CC=C(C)O          C=CC(Cc1ccccc1)NC=CCC(C)=O          -7.6                    -8.7                    >99
C=CC(Cc1ccccc1)N=CCC=C(C)O          C=CC(Cc1ccccc1)NC=CCC(C)=O          -9.8                    -10.5                   >99
C=CC(Cc1ccccc1)NC=CCC(=C)O          C=CC(Cc1ccccc1)NC=CCC(C)=O          -12.1                   -13.5                   >99
C=CC(Cc1ccccc1)N=CCCC(=C)O          C=CC(Cc1ccccc1)NC=CCC(C)=O          -8.8                    -9.2                    >99
C=C(O)Oc1cccc(CCF)c1                CC(=O)Oc1cccc(CCF)c1                -24.5                   -25.0                   >99
CC=C=O                              CC#CO                               29.2                    28.2                    <1
C=C1C=CC(C(O)=CS(C)=O)C=C1          Cc1ccc(C(=O)CS(C)=O)cc1             -33.8                   -34.8                   >99
Cc1ccc(C(O)=CS(C)=O)cc1             Cc1ccc(C(=O)CS(C)=O)cc1             -4.1                    -4.3                    >99
C=C1C=CC(C(=O)CS(C)=O)C=C1          Cc1ccc(C(=O)CS(C)=O)cc1             -30.7                   -31.3                   >99
C=c1ccc(=C(O)CS(C)=O)cc1            Cc1ccc(C(=O)CS(C)=O)cc1             -24.0                   -25.1                   >99
CP(C)C(O)C=CC(O)=S                  CP(C)C(O)C=CC(=O)S                  -3.0                    -3.5                    >99
O=[N+]([O-])N1CC(Cl)C=C1O           O=C1CC(Cl)CN1[N+](=O)[O-]           -12.4                   -13.0                   >99
CC1CCC(O)=C(C#N)C1                  CC1CCC(=O)C(C#N)C1                  -1.4                    -1.5                    93
CC1CC=C(O)C(C#N)C1                  CC1CCC(=O)C(C#N)C1                  -9.0                    -9.0                    >99
C=C(O)C(CC)=NC=CCF                  C=CC(NC=CCF)C(C)=O                  0.7                     0.0                     49
C=CC(NC=CCF)=C(C)O                  C=CC(NC=CCF)C(C)=O                  -4.0                    -4.4                    >99
C=C(O)C(=CC)NC=CCF                  C=CC(NC=CCF)C(C)=O                  -7.2                    -7.2                    >99
CC=C(NC=CCF)C(C)=O                  C=CC(NC=CCF)C(C)=O                  7.1                     7.0                     <1
COC(=O)N(B(O)O)S(=O)(=O)c1nn[nH]n1  COC(=O)N(B(O)O)S(=O)(=O)c1nnn[nH]1  -0.1                    -0.1                    56
C=C(O)Oc1cc(C(F)(F)F)on1            CC(=O)Oc1cc(C(F)(F)F)on1            -23.4                   -24.3                   >99
CC(C)C1CCC(O)=C(S)C1                CC(C)C1CCC(=O)C(S)C1                -4.1                    -4.2                    >99
CC(C)C1C=C(S)C(O)CC1                CC(C)C1CCC(=O)C(S)C1                -10.9                   -11.0                   >99
CC(C)C1CC=C(O)C(S)C1                CC(C)C1CCC(=O)C(S)C1                -8.1                    -8.5                    >99
CC(C)C1CCC(O)C(=S)C1                CC(C)C1CCC(=O)C(S)C1                -7.5                    -8.0                    >99